## Bonds broken and formed, computed (gas phase, 298.15 K, bond dissociation enthalpies in kJ/mol, ±2 kJ/mol)

CC(=O)Nc1cocc1C=O + water (O) → formic acid (O=CO) + CC(=O)Nc1ccoc1: ΔH 0.9 kJ/mol
  broken: C-C in CC(=O)Nc1cocc1C=O 463.9, O-H in water (O) 496.4
  formed: C-O in formic acid (O=CO) 456.8, C-H in CC(=O)Nc1ccoc1 502.6